Computed isomers (isolated molecules, 298.15 K, machine-learned potential, ±0.8 kJ/mol)

**C6H7ClO2**

| isomer | relative enthalpy (kJ/mol) |
| --- | --- |
| C=C(Cl)CO/C=C/C=O | 0.0 |
| C=C(Cl)CO/C=C\C=O | 10.6 |

**C3H7N3**

| isomer | relative enthalpy (kJ/mol) |
| --- | --- |
| N/C=C\C=N\N | 0.0 |
| N/C=C\C=N/N | 7.8 |
| N/C=C/C=N/N | 13.8 |
| N/C=C/C=N\N | 16.5 |

**C14H26N2OS**

| isomer | relative enthalpy (kJ/mol) |
| --- | --- |
| CS[C@]12CCN[C@H]1CCC[C@H]2N(C(C)=O)C(C)C | 0.0 |
| CS[C@]12CCN[C@H]1CCC[C@@H]2N(C(C)=O)C(C)C | 9.4 |
| CS[C@]12CCN[C@@H]1CCC[C@@H]2N(C(C)=O)C(C)C | 14.0 |
| CS[C@]12CCN[C@@H]1CCC[C@H]2N(C(C)=O)C(C)C | 22.5 |